# Computed acidities of N#CC1CCNC1 (gas phase, 298.15 K, machine-learned potential, ±0.019 eV)

ion formed: atom | deprotonation enthalpy (eV)
N#C[C-]1CCNC1: C | 16.181
N#CC1CC[N-]C1: N | 16.299